Computed effects of one substituent (gas phase, 298.15 K, machine-learned potential, ±2 kJ/mol):

Bond dissociation enthalpy

{"substituent": "methyl", "molecule": "CCCC(C)Br", "product": "[CH2]CC + C[CH]Br", "bond_dissociation_enthalpy_kj_per_mol": 373.0}
{"substituent": "hydroxymethyl", "molecule": "CCCC(Br)CO", "product": "[CH2]CC + OC[CH]Br", "bond_dissociation_enthalpy_kj_per_mol": 381.2}
{"substituent": "2-hydroxyethyl", "molecule": "CCCC(Br)CCO", "product": "[CH2]CC + OCC[CH]Br", "bond_dissociation_enthalpy_kj_per_mol": 373.7}
{"substituent": "silyl", "molecule": "CCCC([SiH3])Br", "product": "[CH2]CC + [SiH3][CH]Br", "bond_dissociation_enthalpy_kj_per_mol": 355.7}
{"substituent": "ethyl", "molecule": "CCCC(Br)CC", "product": "[CH2]CC + CC[CH]Br", "bond_dissociation_enthalpy_kj_per_mol": 373.9}
{"substituent": "isopropenyl", "molecule": "C=C(C)C(Br)CCC", "product": "C=C(C)[CH]Br + [CH2]CC", "bond_dissociation_enthalpy_kj_per_mol": 323.7}
{"substituent": "dimethylamino", "molecule": "CCCC(Br)N(C)C", "product": "[CH2]CC + CN(C)[CH]Br", "bond_dissociation_enthalpy_kj_per_mol": 372.0}
{"substituent": "H", "molecule": "CCCCBr", "product": "[CH2]CC + [CH2]Br", "bond_dissociation_enthalpy_kj_per_mol": 375.8}

{"substituent": "hydroxymethyl", "molecule": "O=C(O)COC(=O)C(O)CO", "product": "O=[C]OCC(=O)O + O[CH]CO", "bond_dissociation_enthalpy_kj_per_mol": 384.5}
{"substituent": "methylthio", "molecule": "CSC(O)C(=O)OCC(=O)O", "product": "CS[CH]O + O=[C]OCC(=O)O", "bond_dissociation_enthalpy_kj_per_mol": 367.4}
{"substituent": "methyl", "molecule": "CC(O)C(=O)OCC(=O)O", "product": "C[CH]O + O=[C]OCC(=O)O", "bond_dissociation_enthalpy_kj_per_mol": 384.8}
{"substituent": "acetoxy", "molecule": "CC(=O)OC(O)C(=O)OCC(=O)O", "product": "CC(=O)O[CH]O + O=[C]OCC(=O)O", "bond_dissociation_enthalpy_kj_per_mol": 371.3}
{"substituent": "ethyl", "molecule": "CCC(O)C(=O)OCC(=O)O", "product": "CC[CH]O + O=[C]OCC(=O)O", "bond_dissociation_enthalpy_kj_per_mol": 387.8}
{"substituent": "isopropyl", "molecule": "CC(C)C(O)C(=O)OCC(=O)O", "product": "CC(C)[CH]O + O=[C]OCC(=O)O", "bond_dissociation_enthalpy_kj_per_mol": 389.6}
{"substituent": "methoxy", "molecule": "COC(O)C(=O)OCC(=O)O", "product": "CO[CH]O + O=[C]OCC(=O)O", "bond_dissociation_enthalpy_kj_per_mol": 377.3}
{"substituent": "carboxy", "molecule": "O=C(O)COC(=O)C(O)C(=O)O", "product": "O=[C]OCC(=O)O + O=C(O)[CH]O", "bond_dissociation_enthalpy_kj_per_mol": 317.1}
{"substituent": "formyl", "molecule": "O=CC(O)C(=O)OCC(=O)O", "product": "O=C[CH]O + O=[C]OCC(=O)O", "bond_dissociation_enthalpy_kj_per_mol": 298.7}
{"substituent": "acetamido", "molecule": "CC(=O)NC(O)C(=O)OCC(=O)O", "product": "CC(=O)N[CH]O + O=[C]OCC(=O)O", "bond_dissociation_enthalpy_kj_per_mol": 362.4}
{"substituent": "amino", "molecule": "NC(O)C(=O)OCC(=O)O", "product": "N[CH]O + O=[C]OCC(=O)O", "bond_dissociation_enthalpy_kj_per_mol": 374.0}
{"substituent": "ethynyl", "molecule": "C#CC(O)C(=O)OCC(=O)O", "product": "C#C[CH]O + O=[C]OCC(=O)O", "bond_dissociation_enthalpy_kj_per_mol": 321.8}

Proton affinity

{"substituent": "2-hydroxyethyl", "molecule": "CC(=O)OC(=O)CCCO", "product": "CC(=O)OC(=[OH+])CCCO", "proton_affinity_kj_per_mol": 879.3}
{"substituent": "chloro", "molecule": "CC(=O)OC(=O)CCl", "product": "CC(=O)OC(=[OH+])CCl", "proton_affinity_kj_per_mol": 802.3}
{"substituent": "cyclobutyl", "molecule": "CC(=O)OC(=O)CC1CCC1", "product": "CC(=O)OC(=[OH+])CC1CCC1", "proton_affinity_kj_per_mol": 850.3}
{"substituent": "vinyl", "molecule": "C=CCC(=O)OC(C)=O", "product": "C=CCC(=[OH+])OC(C)=O", "proton_affinity_kj_per_mol": 836.8}
{"substituent": "dimethylphosphino", "molecule": "CC(=O)OC(=O)CP(C)C", "product": "CC(=O)OC(=[OH+])CP(C)C", "proton_affinity_kj_per_mol": 856.3}
{"substituent": "acetyl", "molecule": "CC(=O)CC(=O)OC(C)=O", "product": "CC(=O)CC(=[OH+])OC(C)=O", "proton_affinity_kj_per_mol": 857.5}
{"substituent": "fluoro", "molecule": "CC(=O)OC(=O)CF", "product": "CC(=O)OC(=[OH+])CF", "proton_affinity_kj_per_mol": 798.3}
{"substituent": "4-methylphenyl", "molecule": "CC(=O)OC(=O)Cc1ccc(C)cc1", "product": "CC(=O)OC(=[OH+])Cc1ccc(C)cc1", "proton_affinity_kj_per_mol": 851.2}
{"substituent": "2-furyl", "molecule": "CC(=O)OC(=O)Cc1ccco1", "product": "CC(=O)OC(=[OH+])Cc1ccco1", "proton_affinity_kj_per_mol": 835.8}
{"substituent": "cyclopropyl", "molecule": "CC(=O)OC(=O)CC1CC1", "product": "CC(=O)OC(=[OH+])CC1CC1", "proton_affinity_kj_per_mol": 846.9}
{"substituent": "2-oxopropyl", "molecule": "CC(=O)CCC(=O)OC(C)=O", "product": "CC(=O)CCC(=[OH+])OC(C)=O", "proton_affinity_kj_per_mol": 873.5}
{"substituent": "4-aminophenyl", "molecule": "CC(=O)OC(=O)Cc1ccc(N)cc1", "product": "CC(=O)OC(=[OH+])Cc1ccc(N)cc1", "proton_affinity_kj_per_mol": 861.6}